# Acidities, computed (gas phase, 298.15 K, machine-learned potential, ±0.5 kcal/mol)

## CCOc1cc(NO)c([Si](C)(C)C)c2c[nH]nc12

ion formed	atom	deprotonation enthalpy (kcal/mol)
CCOc1cc(NO)c([Si](C)(C)C)c2c[n-]nc12	N	338.5
CCOc1cc([N-]O)c([Si](C)(C)C)c2c[nH]nc12	N	351.2
CCOc1cc(N[O-])c([Si](C)(C)C)c2c[nH]nc12	O	355.3

## CC(=O)OCOCCl

ion formed	atom	deprotonation enthalpy (kcal/mol)
[CH2-]C(=O)OCOCCl	C	359.6

## CS(=O)(=O)N1CC(C(=O)O)CC1=O

ion formed	atom	deprotonation enthalpy (kcal/mol)
CS(=O)(=O)N1CC(C(=O)[O-])CC1=O	O	325.4
CS(=O)(=O)N1CC(C(=O)O)[CH-]C1=O	C	341.6
CS(=O)(=O)N1C[C-](C(=O)O)CC1=O	C	349.5
[CH2-]S(=O)(=O)N1CC(C(=O)O)CC1=O	C	355.7

## CC(CN)CCS

ion formed	atom	deprotonation enthalpy (kcal/mol)
CC(CN)CC[S-]	S	349.5

## COC(=O)COC(=O)CC(=O)O

ion formed	atom	deprotonation enthalpy (kcal/mol)
COC(=O)COC(=O)[CH-]C(=O)O	C	330.9
COC(=O)COC(=O)CC(=O)[O-]	O	334.3
COC(=O)[CH-]OC(=O)CC(=O)O	C	352.8